Calculated positions (pm) and forces (nN, ±0.014), distorted molecules. Atoms in the order of the SMILES, hydrogens last

O=C(CO)OP(=O)(O)O

Energy above the relaxed shape: 960 zJ

atom x y z Fx Fy Fz
O1 -13.5 -102.2 112.7 -6.706 -8.483 4.392
C2 37.0 -13.0 66.4 10.004 12.055 -8.528
C3 174.0 45.8 115.2 -10.153 5.265 5.703
O4 208.3 -21.2 229.7 -0.665 -0.889 1.531
O5 15.9 53.5 -61.0 -5.094 -4.759 2.525
P6 -144.4 8.2 -132.1 -3.286 -10.722 41.499
O7 -243.7 85.0 -62.6 -1.947 0.622 0.442
O8 -154.3 -154.9 -118.7 -1.419 14.351 -26.792
O9 -113.3 33.9 -254.0 6.032 11.035 -40.650
H10 236.7 37.9 42.6 6.602 -1.421 -7.054
H11 154.6 169.7 119.0 0.788 -4.879 0.982
H12 129.6 -77.3 251.6 1.792 1.039 -0.104
H13 -148.7 -185.3 -46.5 1.927 -10.307 25.725
H14 -162.4 114.9 -291.1 2.124 -2.904 0.329

CP(C)CC(=C=O)C1CCC1

Energy above the relaxed shape: 24 zJ

atom x y z Fx Fy Fz
C1 -264.5 -163.4 189.1 -0.034 -0.005 -0.039
P2 -197.1 -30.1 82.1 0.107 -0.052 -0.016
C3 -291.4 -64.1 -71.5 5.367 -1.730 -0.697
C4 -37.9 -112.4 34.2 -0.003 -0.002 0.037
C5 40.8 -28.9 -63.5 0.027 -0.015 -0.088
C6 48.3 -63.9 -190.1 -0.004 0.056 0.150
O7 55.2 -94.7 -302.5 0.000 -0.030 -0.074
C8 111.1 95.0 -16.3 -0.046 -0.028 0.039
C9 238.0 80.3 71.7 -0.019 0.014 0.036
C10 294.3 205.3 0.7 0.062 0.015 0.030
C11 195.3 178.8 -114.7 -0.032 0.030 -0.082
H12 -259.8 -260.9 140.1 -0.005 0.017 0.014
H13 -368.4 -141.2 213.5 0.027 -0.013 0.008
H14 -208.4 -167.7 282.4 0.003 0.003 0.011
H15 -248.4 -7.0 -153.6 0.110 -0.034 -0.016
H16 -289.9 -170.3 -97.1 0.119 0.015 -0.008
H17 -386.6 -34.8 -59.8 -5.691 1.772 0.720
H18 -59.4 -211.6 -6.5 -0.001 0.026 0.011
H19 21.7 -126.7 124.8 -0.009 0.006 -0.017
H20 39.2 159.5 35.0 0.024 -0.015 -0.021
H21 225.9 83.4 179.8 0.004 0.002 -0.018
H22 293.2 -9.3 43.6 0.006 -0.009 -0.007
H23 268.5 296.4 54.5 0.002 -0.014 -0.006
H24 400.4 206.7 -23.0 -0.023 0.004 0.009
H25 240.7 115.4 -191.0 -0.001 0.007 0.016
H26 147.3 263.7 -162.7 0.012 -0.015 0.010